Conformers of C=C[C@@H](N/C=C/c1ccc(C#N)cc1)C(C)(C)C (calculated, isolated molecules, atoms numbered as in the SMILES, hydrogens last, ±0.4 kJ/mol)

conformer: shape | ΔE (kJ/mol)
1: C1-C2-C3-N4 -9°; C2-C3-N4-C5 -75°; C3-N4-C5-C6 -3°; C5-C6-C7-C8 -164°; C2-C3-C15-C16 -68° | 0.0
2: C1-C2-C3-N4 -4°; C2-C3-N4-C5 -76°; C3-N4-C5-C6 154°; C5-C6-C7-C8 -12°; C2-C3-C15-C16 51° | 2.0
3: C1-C2-C3-N4 114°; C2-C3-N4-C5 -73°; C3-N4-C5-C6 153°; C5-C6-C7-C8 -1°; C2-C3-C15-C16 -67° | 3.5
4: C1-C2-C3-N4 127°; C2-C3-N4-C5 -56°; C3-N4-C5-C6 -154°; C5-C6-C7-C8 177°; C2-C3-C15-C16 -179° | 3.5
5: C1-C2-C3-N4 13°; C2-C3-N4-C5 -123°; C3-N4-C5-C6 -14°; C5-C6-C7-C8 165°; C2-C3-C15-C16 -63° | 4.5